Electron affinities of radicals, computed (isolated molecules, 298.15 K, ±0.4 kcal/mol)

radical,anion,electron affinity (kcal/mol)
[C]#Cc1nn[nH]n1,[C-]#Cc1nn[nH]n1,84.6
C#CC1=N[N]N=N1,C#Cc1nn[n-]n1,96.5
CC[CH]C(=O)N=C[N+](=O)[O-],CC[CH-]C(=O)N=C[N+](=O)[O-],64.5